## Geometry and vibrations, calculated (gas phase, Å, at the energy minimum)

### C=CCC/C(O)=C\CC(=O)O, C8H12O3

Harmonic vibrations (cm^-1): 32, 44, 52, 75, 107, 123, 197, 266, 304, 351, 384, 414, 437, 458, 510, 571, 606, 640, 656, 693, 786, 823, 847, 890, 921, 936, 961, 1006, 1035, 1046, 1122, 1129, 1154, 1176, 1223, 1240, 1263, 1292, 1309, 1328, 1347, 1362, 1403, 1445, 1459, 1467, 1492, 1499, 1692, 1746, 1817, 3042, 3048, 3060, 3090, 3111, 3122, 3138, 3148, 3156, 3231, 3772, 3822
Zero-point energy: 502 kJ/mol
Entropy at 298.15 K (vibrations below 60 cm^-1 counted as 60): 459.5 J/(mol K)
Rotational constants (GHz): 1.306, 0.814, 0.589

23
C8H12O3
C 0.7938 -0.2697 1.6240
H -0.9172 1.9711 -3.3532
H 1.0940 -0.3888 2.6659
C -0.6782 -0.0128 1.6030
H -0.9848 2.7993 -0.0222
O -1.8883 0.5126 -1.9140
H 0.6414 -2.3839 1.2739
H 1.3357 0.5828 1.2196
H -0.2098 -1.3456 -0.8740
H 0.3632 1.7041 -0.1725
C 0.8417 -1.4183 -0.6171
C -1.3424 0.8592 0.8389
C -1.1552 1.4087 -1.5901
O -0.6062 2.2571 -2.4853
O -1.3146 -0.8525 2.4791
H 1.4615 -1.2693 -2.6255
C 1.7520 -1.3681 -1.5894
H 2.8107 -1.4348 -1.3731
H -2.4234 0.8949 0.9200
C -0.7245 1.7508 -0.1853
H 2.2415 -1.7194 0.9586
C 1.1730 -1.5359 0.8383
H -2.2638 -0.7419 2.3804

### C=CCC/C(O)=C\c1ccc(F)cc1, C12H13FO

Harmonic vibrations (cm^-1): 39, 51, 62, 80, 105, 134, 191, 224, 309, 330, 348, 382, 419, 420, 426, 448, 482, 526, 574, 598, 646, 690, 722, 778, 817, 820, 834, 843, 860, 892, 937, 938, 962, 988, 1010, 1026, 1034, 1045, 1113, 1133, 1179, 1183, 1217, 1228, 1265, 1268, 1284, 1314, 1323, 1331, 1351, 1364, 1434, 1450, 1463, 1487, 1495, 1553, 1634, 1657, 1694, 1719, 3042, 3049, 3093, 3121, 3129, 3138, 3146, 3182, 3200, 3214, 3215, 3233, 3825
Zero-point energy: 579 kJ/mol
Entropy at 298.15 K (vibrations below 60 cm^-1 counted as 60): 483.7 J/(mol K)
Rotational constants (GHz): 1.136, 0.377, 0.300

27
C12H13FO
H 2.7780 1.2106 -1.9820
H -2.7660 -1.4245 2.5495
H -0.7507 1.1583 0.7317
C -2.7330 0.3268 0.4182
H 0.2498 -0.9069 0.7458
H 4.7093 0.8493 -0.4622
H -3.0925 0.6722 1.3880
H 2.1774 -1.2290 2.2703
C -2.4532 -1.8593 1.6087
H -1.8850 2.2364 -0.0763
F 4.5725 -0.3844 1.8012
H -3.5397 0.4715 -0.3023
C -1.5437 1.2006 -0.0106
H -2.0747 -1.5985 -0.4281
C 1.2120 -0.4908 0.4844
C -0.9964 0.8326 -1.3498
O -1.9565 0.9955 -2.3136
C 2.6374 0.6777 -1.0511
C 1.3616 0.2107 -0.7159
H 0.4861 0.3069 -2.7052
C -2.3945 -1.1281 0.4964
C 3.5258 -0.1925 0.9795
C 0.2489 0.4370 -1.6525
H -2.1962 -2.9089 1.6071
H -1.5899 0.7403 -3.1639
C 3.7250 0.4841 -0.2099
C 2.2883 -0.6874 1.3425